Bonds broken and formed, computed (isolated molecules, 298.15 K, bond dissociation enthalpies in kJ/mol, machine-learned potential, ±3 kJ/mol)

CC(=O)OC1CCCC(C(C)=O)N1 + BrBr (bromine) -> CC(=O)Br + CC(=O)OC1CCCC(Br)N1
Broken: C-C in CC(=O)OC1CCCC(C(C)=O)N1 317.8, Br-Br in BrBr (bromine) 192.5
Formed: C-Br in CC(=O)Br 290.0, C-Br in CC(=O)OC1CCCC(Br)N1 290.5
ΔH = 510.3 - 580.5 = -70.2 kJ/mol